Bird cut from copper, Cu36, calculated

Root-mean-square spreads of the atoms along three axes (Å): as cut 3.9 × 2.8 × 1.3, relaxed 2.4 × 2.3 × 1.5

Energy released: 15.7 eV, error not measured

As cut (Å):
Cu (-7.15, -0.00, -0.02); Cu (-5.40, -1.78, -0.01); Cu (-3.61, -1.78, -1.81); Cu (-3.62, -1.80, 1.76); Cu (-3.59, -0.01, -0.01); Cu (-1.77, -8.97, -0.03); Cu (-1.79, -7.16, 1.79); Cu (-1.80, -5.37, 0.00); Cu (-1.79, -3.60, 1.80); Cu (-1.82, -1.81, 0.00); Cu (-1.79, -0.01, -1.80); Cu (-1.79, -0.03, 1.82); Cu (-1.85, 1.77, 0.01); Cu (-1.77, 3.59, 1.76); Cu (-1.79, 5.38, -0.00); Cu (-1.80, 7.17, 1.79); Cu (-0.01, -8.99, 1.83); Cu (-0.02, -7.18, 0.04); Cu (0.02, -5.39, 1.75); Cu (0.00, -3.57, -0.02); Cu (0.01, -1.79, -1.80); Cu (-0.02, -1.80, 1.83); Cu (-0.01, -0.01, -0.00); Cu (0.03, 1.76, 1.79); Cu (-0.01, 3.61, 0.02); Cu (0.02, 5.42, 1.79); Cu (-0.01, 7.19, -0.00); Cu (1.79, -1.80, -0.01); Cu (1.80, -0.01, -1.82); Cu (1.81, 0.03, 1.81); Cu (3.62, -1.79, -1.79); Cu (3.56, -1.75, 1.80); Cu (3.60, -0.01, 0.06); Cu (5.36, -1.78, 0.01); Cu (5.39, -1.82, 3.63); Cu (5.38, 0.02, 1.80)

Relaxed (Å):
Cu (-5.64, -2.14, 0.12); Cu (-3.53, -3.03, -0.62); Cu (-2.45, -1.41, -2.27); Cu (-3.96, -1.28, 1.58); Cu (-4.05, -0.53, -0.73); Cu (-2.39, -5.26, -1.19); Cu (-1.83, -4.15, 0.82); Cu (-1.19, -3.25, -1.47); Cu (-1.98, -2.52, 2.49); Cu (-1.94, -1.35, 0.27); Cu (-1.81, 0.70, -1.23); Cu (-2.16, -0.10, 2.81); Cu (-2.97, 1.03, 0.86); Cu (-1.59, 2.40, 2.38); Cu (-1.07, 2.66, 0.02); Cu (-0.34, 4.40, 1.49); Cu (2.14, -4.07, 0.66); Cu (0.09, -4.95, -0.37); Cu (0.20, -3.91, 2.44); Cu (0.11, -2.61, 0.56); Cu (-0.13, -1.05, -1.45); Cu (0.06, -1.31, 2.66); Cu (-0.50, 0.48, 1.06); Cu (-0.10, 0.93, 3.59); Cu (2.63, 1.43, 0.39); Cu (0.88, 2.40, 1.90); Cu (1.24, 3.44, -0.21); Cu (1.54, -0.69, 0.39); Cu (0.66, 1.23, -1.07); Cu (1.97, 0.28, 2.55); Cu (1.33, -3.00, -1.51); Cu (2.21, -2.25, 2.23); Cu (2.24, -0.59, -1.86); Cu (3.33, -2.23, -0.41); Cu (4.30, -3.13, 1.56); Cu (3.86, -0.65, 1.34)


Cactus cut from different solids and heated, 1.5 ps at each temperature

cut from,atoms,300 K,700 K,1100 K,1600 K,2200 K
silicon,H38Si30,bends but holds,bends but holds,bends but holds,bends but holds,bends but holds
germanium,Ge28H36,holds its shape,holds its shape,holds its shape,holds its shape,loses a piece
potassium bromide,K22Br22,holds its shape,bends but holds,bends but holds,loses its order,loses its order
lithium fluoride,Li22F22,holds its shape,bends but holds,rearranges,loses its order,loses its order
zinc oxide,Zn12O12,bends but holds,bends but holds,bends but holds,rearranges,rearranges
silver,Ag34,loses its shape without heat,loses its shape without heat,loses its shape without heat,loses its shape without heat,loses its shape without heat
magnesium oxide,Mg15O15,bends but holds,bends but holds,bends but holds,bends but holds,rearranges
table salt,Na13Cl13,bends but holds,bends but holds,rearranges,loses its order,loses its order
zinc sulfide,Zn11S11,loses its shape without heat,loses its shape without heat,loses its shape without heat,loses its shape without heat,loses its shape without heat
silicon carbide,C12H36Si14,holds its shape,holds its shape,holds its shape,holds its shape,holds its shape
calcium oxide,Ca16O16,loses its shape without heat,loses its shape without heat,loses its shape without heat,loses its shape without heat,loses its shape without heat
copper,Cu36,loses its shape without heat,loses its shape without heat,loses its shape without heat,loses its shape without heat,loses its shape without heat
diamond,C30H38,holds its shape,holds its shape,holds its shape,holds its shape,holds its shape


Cross cut from diamond, C62H90, heated, 1.5 ps at each temperature

| temperature (K) | bonds left from before heating | pieces | outcome |
| --- | --- | --- | --- |
| 300 | 100% | 1 | holds its shape |
| 700 | 100% | 1 | holds its shape |
| 1100 | 100% | 1 | holds its shape |
| 1600 | 100% | 1 | holds its shape |
| 2200 | 100% | 1 | bends but holds |


Elephant cut from germanium, Ge95H80, heated, 1.5 ps at each temperature

| temperature (K) | bonds left from before heating | pieces | outcome |
| --- | --- | --- | --- |
| 300 | 100% | 1 | holds its shape |
| 700 | 100% | 1 | holds its shape |
| 1100 | 100% | 1 | holds its shape |
| 1600 | 100% | 1 | holds its shape |
| 2200 | 85% | 5 | breaks up |

Pieces at the end of 2200 K: Ge95H75, H2 and 3 H


House cut from germanium, Ge43H38, heated, 1.5 ps at each temperature

temperature (K): 300, 700, 1100, 1600, 2200
bonds left from before heating: 100%, 100%, 100%, 100%, 93%
pieces: 1, 1, 1, 1, 2
outcome: holds its shape, holds its shape, holds its shape, holds its shape, loses a piece

Pieces at the end of 2200 K: Ge43H36 and H2 (hydrogen)


Spiral cut from table salt, Na20Cl20

Root-mean-square spreads of the atoms along three axes (Å): as cut 4.7 × 4.7 × 3.8, relaxed 3.8 × 2.4 × 2.0

Energy released: 24.9 eV, ±2%